Conformers (computed, isolated molecules, atoms numbered as in the SMILES, hydrogens last, from a machine-learned potential, ±0.4 kJ/mol):

COC(=O)[C@H]1C[C@H](NC(=O)NC2CCCC2)[C@H](S(N)(=O)=O)C1

| conformer | shape | relative energy (kJ/mol) |
| --- | --- | --- |
| 1 | C1-O2-C3-O4 -1°; O2-C3-C5-C6 165°; C6-C7-N8-C9 162°; C7-N8-C9-O10 18°; N8-C9-N11-C12 -168° | 0.0 |
| 2 | C1-O2-C3-O4 0°; O2-C3-C5-C6 171°; C6-C7-N8-C9 174°; C7-N8-C9-O10 -19°; N8-C9-N11-C12 -168° | 0.3 |
| 3 | C1-O2-C3-O4 -1°; O2-C3-C5-C6 167°; C6-C7-N8-C9 174°; C7-N8-C9-O10 -19°; N8-C9-N11-C12 -169° | 0.5 |
| 4 | C1-O2-C3-O4 -1°; O2-C3-C5-C6 -70°; C6-C7-N8-C9 78°; C7-N8-C9-O10 -11°; N8-C9-N11-C12 169°; hydrogen bond N8-H···O21 2.07 Å | 3.7 |
| 5 | C1-O2-C3-O4 0°; O2-C3-C5-C6 -52°; C6-C7-N8-C9 169°; C7-N8-C9-O10 -10°; N8-C9-N11-C12 -4° | 6.2 |

COC(=O)[C@@H]1C[C@H](S(N)(=O)=O)[C@@H](NC(=O)NC2CCCC2)C1

| conformer | shape | relative energy (kJ/mol) |
| --- | --- | --- |
| 1 | C1-O2-C3-O4 1°; O2-C3-C5-C6 68°; C6-C7-S8-N9 -70°; C7-S8-N9-H30 -84°; C7-C12-N13-C14 -92°; hydrogen bond N9-H···O15 1.97 Å | 0.0 |
| 2 | C1-O2-C3-O4 1°; O2-C3-C5-C6 -163°; C6-C7-S8-N9 167°; C7-S8-N9-H30 -82°; C7-C12-N13-C14 -83°; hydrogen bond N9-H···O15 2.03 Å | 6.0 |
| 3 | C1-O2-C3-O4 -1°; O2-C3-C5-C6 -72°; C6-C7-S8-N9 168°; C7-S8-N9-H30 -82°; C7-C12-N13-C14 -81°; hydrogen bond N9-H···O15 1.96 Å | 8.8 |
| 4 | C1-O2-C3-O4 -2°; O2-C3-C5-C6 -74°; C6-C7-S8-N9 170°; C7-S8-N9-H30 -68°; C7-C12-N13-C14 -107°; hydrogen bond N16-H···O10 2.14 Å | 11.1 |
| 5 | C1-O2-C3-O4 -1°; O2-C3-C5-C6 -101°; C6-C7-S8-N9 175°; C7-S8-N9-H30 -151°; C7-C12-N13-C14 -106°; hydrogen bond N9-H···O15 1.98 Å | 12.0 |

c1ccc2[nH]c(CCC[C@H]3CCCC[C@H]4CCSC[C@H]34)nc2c1

| conformer | shape | relative energy (kJ/mol) |
| --- | --- | --- |
| 1 | N5-C6-C7-C8 -108°; C6-C7-C8-C9 56°; C7-C8-C9-C10 59°; C8-C9-C10-C11 68° | 0.0 |
| 2 | N5-C6-C7-C8 -69°; C6-C7-C8-C9 -56°; C7-C8-C9-C10 85°; C8-C9-C10-C11 61°; C14 on C15 equatorial; C10 on C20 equatorial | 9.6 |
| 3 | N5-C6-C7-C8 117°; C6-C7-C8-C9 -61°; C7-C8-C9-C10 -71°; C8-C9-C10-C11 -51°; C14 on C15 equatorial; C10 on C20 equatorial | 18.2 |
| 4 | N5-C6-C7-C8 64°; C6-C7-C8-C9 49°; C7-C8-C9-C10 56°; C8-C9-C10-C11 61° | 18.3 |
| 5 | N5-C6-C7-C8 -144°; C6-C7-C8-C9 179°; C7-C8-C9-C10 58°; C8-C9-C10-C11 60° | 20.5 |

c1ccc2[nH]c(CCC[C@H]3CCCC[C@H]4CCSC[C@@H]34)nc2c1

| conformer | shape | relative energy (kJ/mol) |
| --- | --- | --- |
| 1 | N5-C6-C7-C8 65°; C6-C7-C8-C9 76°; C7-C8-C9-C10 -65°; C8-C9-C10-C11 -179°; C14 on C15 axial; C10 on C20 equatorial | 0.0 |
| 2 | N5-C6-C7-C8 65°; C6-C7-C8-C9 50°; C7-C8-C9-C10 55°; C8-C9-C10-C11 59°; C14 on C15 axial; C10 on C20 equatorial | 2.4 |
| 3 | N5-C6-C7-C8 165°; C6-C7-C8-C9 -69°; C7-C8-C9-C10 179°; C8-C9-C10-C11 -175°; C14 on C15 axial; C10 on C20 equatorial | 7.0 |
| 4 | N5-C6-C7-C8 -60°; C6-C7-C8-C9 174°; C7-C8-C9-C10 -57°; C8-C9-C10-C11 -169°; C14 on C15 axial; C10 on C20 equatorial | 10.2 |
| 5 | N5-C6-C7-C8 -175°; C6-C7-C8-C9 179°; C7-C8-C9-C10 -177°; C8-C9-C10-C11 75°; C14 on C15 axial; C10 on C20 equatorial | 12.7 |

c1ccc2[nH]c(CCC[C@H]3CCCC[C@@H]4CCSC[C@@H]34)nc2c1

| conformer | shape | relative energy (kJ/mol) |
| --- | --- | --- |
| 1 | N5-C6-C7-C8 69°; C6-C7-C8-C9 46°; C7-C8-C9-C10 55°; C8-C9-C10-C11 69°; C14 on C15 equatorial; C10 on C20 equatorial | 0.0 |
| 2 | N5-C6-C7-C8 148°; C6-C7-C8-C9 -67°; C7-C8-C9-C10 178°; C8-C9-C10-C11 72°; C14 on C15 equatorial; C10 on C20 equatorial | 3.3 |
| 3 | N5-C6-C7-C8 -149°; C6-C7-C8-C9 53°; C7-C8-C9-C10 51°; C8-C9-C10-C11 67°; C14 on C15 equatorial; C10 on C20 equatorial | 5.7 |
| 4 | N5-C6-C7-C8 -46°; C6-C7-C8-C9 -173°; C7-C8-C9-C10 -172°; C8-C9-C10-C11 176°; C14 on C15 equatorial; C10 on C20 equatorial | 6.6 |
| 5 | N5-C6-C7-C8 156°; C6-C7-C8-C9 -69°; C7-C8-C9-C10 -180°; C8-C9-C10-C11 174° | 10.4 |

C=C[C@H]1C[C@]2(OC)CS[C@H](NC(C)=O)[C@H]2CCS1

| conformer | shape | relative energy (kJ/mol) |
| --- | --- | --- |
| 1 | C1-C2-C3-C4 125°; C4-C5-O6-C7 -67°; S9-C10-N11-C12 131°; C10-N11-C12-C13 -175° | 0.0 |
| 2 | C1-C2-C3-C4 124°; C4-C5-O6-C7 -69°; S9-C10-N11-C12 -61°; C10-N11-C12-C13 175° | 4.7 |
| 3 | C1-C2-C3-C4 -112°; C4-C5-O6-C7 -68°; S9-C10-N11-C12 132°; C10-N11-C12-C13 -175° | 5.8 |
| 4 | C1-C2-C3-C4 -15°; C4-C5-O6-C7 -67°; S9-C10-N11-C12 129°; C10-N11-C12-C13 -173° | 6.3 |
| 5 | C1-C2-C3-C4 -15°; C4-C5-O6-C7 -67°; S9-C10-N11-C12 129°; C10-N11-C12-C13 -174° | 6.3 |